**Effects of one substituent (calculated, gas phase, 298.15 K, ±0.6 kcal/mol)**

Bond dissociation enthalpy

substituent  molecule                   product                            bond dissociation enthalpy (kcal/mol)
vinyl        C=CCC(=O)Nc1cccc(C(C)C)c1  C=CCC(=O)Nc1cc[c]c(C(C)C)c1 + [H]  112.7
formyl       CC(C)c1cccc(NC(=O)CC=O)c1  CC(C)c1[c]ccc(NC(=O)CC=O)c1 + [H]  112.9
methoxy      COCC(=O)Nc1cccc(C(C)C)c1   COCC(=O)Nc1cc[c]c(C(C)C)c1 + [H]   113.0
chloro       CC(C)c1cccc(NC(=O)CCl)c1   CC(C)c1[c]ccc(NC(=O)CCl)c1 + [H]   113.0
mercapto     CC(C)c1cccc(NC(=O)CS)c1    CC(C)c1[c]ccc(NC(=O)CS)c1 + [H]    113.0

Hydrogenation of the C=N bond with [H][H]

substituent    molecule                     product                     reaction enthalpy (kcal/mol)
nitro          N=C(Cc1ccco1)OC[N+](=O)[O-]  NC(Cc1ccco1)OC[N+](=O)[O-]  -16.3
ethynyl        C#CCOC(=N)Cc1ccco1           C#CCOC(N)Cc1ccco1           -14.3
dimethylamino  CN(C)COC(=N)Cc1ccco1         CN(C)COC(N)Cc1ccco1         -13.6
vinyl          C=CCOC(=N)Cc1ccco1           C=CCOC(N)Cc1ccco1           -13.4
acetyl         CC(=O)COC(=N)Cc1ccco1        CC(=O)COC(N)Cc1ccco1        -12.5

Loss of hydrogen from the alcohol

substituent  molecule               product                          reaction enthalpy (kcal/mol)
mercapto     COCOC(=O)C(O)S         COCOC(=O)C(=O)S + [H][H]         15.1
acetoxy      COCOC(=O)C(O)OC(C)=O   COCOC(=O)C(=O)OC(C)=O + [H][H]   18.6
chloro       COCOC(=O)C(O)Cl        COCOC(=O)C(=O)Cl + [H][H]        20.5
phenyl       COCOC(=O)C(O)c1ccccc1  COCOC(=O)C(=O)c1ccccc1 + [H][H]  21.2
acetyl       COCOC(=O)C(O)C(C)=O    COCOC(=O)C(=O)C(C)=O + [H][H]    27.4